One bond to hydrogen stretched or pressed: calculated positions (Å) and forces (eV/Å, ±0.009); atoms in the order of the SMILES, hydrogens last

molecule,bond,relaxed length (Å),length (Å),"force on H, away from its neighbour (eV/Å)",energy above the relaxed shape (eV)
CC(=O)COCC(=O)O,C4–H13,1.10,0.96,6.30,0.36
CC(=O)CCC(=O)N(C)CC1CC1,C1–H16,1.09,1.41,-4.49,0.99

CC(=O)COCC(=O)O

atom,x (Å),y (Å),z (Å),Fx (eV/Å),Fy (eV/Å),Fz (eV/Å)
C1,0.64,0.23,2.48,0.01,0.01,0.01
C2,0.07,1.33,1.64,-0.10,0.01,0.11
O3,0.02,2.49,2.00,0.03,-0.02,-0.01
C4,-0.43,0.98,0.26,-4.33,-1.44,3.84
O5,-0.70,-0.41,0.17,-0.08,-0.14,0.02
C6,-0.92,-0.84,-1.13,0.02,-0.02,0.01
C7,0.37,-0.94,-1.93,-0.06,0.00,0.00
O8,1.47,-0.67,-1.53,0.03,0.03,0.02
O9,0.12,-1.39,-3.17,-0.01,0.00,0.00
H10,1.06,0.65,3.39,0.00,-0.01,-0.01
H11,-0.14,-0.49,2.71,0.01,0.00,0.00
H12,1.40,-0.30,1.91,0.00,0.00,0.01
H13,0.26,1.23,-0.36,4.53,1.60,-4.07
H14,-1.33,1.57,0.05,-0.06,-0.03,0.09
H15,-1.61,-0.19,-1.68,0.00,0.01,0.00
H16,-1.36,-1.83,-1.09,0.00,0.01,-0.01
H17,0.97,-1.44,-3.63,0.02,-0.01,-0.01

CC(=O)CCC(=O)N(C)CC1CC1

atom,x (Å),y (Å),z (Å),Fx (eV/Å),Fy (eV/Å),Fz (eV/Å)
C1,-0.18,-3.84,0.64,-2.64,-2.24,0.86
C2,-0.43,-2.50,1.27,-0.35,-0.12,0.12
O3,0.43,-1.90,1.89,0.05,-0.10,-0.07
C4,-1.82,-1.92,1.10,0.01,0.02,0.00
C5,-1.77,-0.40,1.04,-0.01,-0.03,0.00
C6,-0.99,0.03,-0.19,0.01,0.03,-0.01
O7,-0.64,-0.79,-1.02,0.00,0.00,0.01
N8,-0.74,1.36,-0.32,0.01,0.02,0.00
C9,-0.99,2.31,0.74,0.00,-0.01,-0.01
C10,0.15,1.80,-1.39,0.02,0.00,0.02
C11,1.57,1.99,-0.93,-0.02,0.02,0.01
C12,2.68,1.67,-1.89,0.00,0.00,-0.01
C13,2.41,0.76,-0.72,-0.01,-0.01,-0.01
H14,-0.18,-3.71,-0.44,-0.24,-0.20,0.02
H15,0.78,-4.23,0.96,-0.15,-0.22,0.10
H16,-1.22,-4.74,0.96,3.30,2.87,-1.02
H17,-2.28,-2.33,0.21,0.00,0.00,0.01
H18,-2.41,-2.24,1.96,0.02,0.00,-0.03
H19,-1.28,-0.02,1.94,0.00,0.01,0.00
H20,-2.78,0.02,1.01,0.01,0.00,0.00
H21,-1.03,3.31,0.31,0.00,0.00,-0.01
H22,-1.95,2.12,1.22,0.00,0.00,0.01
H23,-0.21,2.30,1.50,-0.01,0.00,0.00
H24,0.11,1.04,-2.17,0.00,-0.02,-0.01
H25,-0.25,2.73,-1.80,0.00,0.00,0.00
H26,1.74,2.81,-0.26,0.00,-0.01,-0.01
H27,2.40,1.32,-2.87,0.00,0.00,0.01
H28,3.56,2.29,-1.86,0.00,0.00,0.00
H29,3.12,0.77,0.10,0.00,0.00,0.00
H30,1.95,-0.19,-0.92,0.01,0.01,0.00